Conformers, computed (isolated molecules, atoms numbered as in the SMILES, hydrogens last, machine-learned potential, ±0.4 kJ/mol):

CS(=O)(=O)c1ncncc1NO

conformer	shape	relative energy (kJ/mol)
1	C1-S2-C5-N6 35°; C9-C10-N11-O12 -26°; C10-N11-O12-H19 124°; hydrogen bond N11-H···O3 2.00 Å	0.0
2	C1-S2-C5-N6 -53°; C9-C10-N11-O12 -32°; C10-N11-O12-H19 124°; hydrogen bond N11-H···O3 2.01 Å	5.9
3	C1-S2-C5-N6 32°; C9-C10-N11-O12 137°; C10-N11-O12-H19 100°; hydrogen bond O12-H···O3 1.98 Å	10.4

CS(=O)(=O)c1cc(C(F)(F)F)cc(C=O)n1

conformer	shape	relative energy (kJ/mol)
1	C1-S2-C5-C6 132°; C6-C7-C8-F9 45°; C12-C13-C14-O15 0°	0.0
2	C1-S2-C5-C6 -132°; C6-C7-C8-F9 -77°; C12-C13-C14-O15 1°	0.1
3	C1-S2-C5-C6 137°; C6-C7-C8-F9 -18°; C12-C13-C14-O15 0°	0.3
4	C1-S2-C5-C6 146°; C6-C7-C8-F9 131°; C12-C13-C14-O15 -176°	14.6
5	C1-S2-C5-C6 142°; C6-C7-C8-F9 44°; C12-C13-C14-O15 -175°	15.0

CN(C)[P@@H]CCN

conformer	shape	relative energy (kJ/mol)
1	C1-N2-P4-C5 104°; N2-P4-C5-C6 -76°; P4-C5-C6-N7 178°; C5-C6-N7-H19 -179°	0.0
2	C1-N2-P4-C5 -43°; N2-P4-C5-C6 -76°; P4-C5-C6-N7 -175°; C5-C6-N7-H19 -62°	0.8
3	C1-N2-P4-C5 -45°; N2-P4-C5-C6 176°; P4-C5-C6-N7 69°; C5-C6-N7-H19 -62°	2.6
4	C1-N2-P4-C5 157°; N2-P4-C5-C6 168°; P4-C5-C6-N7 178°; C5-C6-N7-H19 -65°	2.8
5	C1-N2-P4-C5 95°; N2-P4-C5-C6 172°; P4-C5-C6-N7 177°; C5-C6-N7-H19 -178°	3.6